Bond strengths of CC(=O)OCC(=O)N(C)CO, computed (isolated molecules, 298.15 K, ±0.5 kcal/mol):

bond	radicals formed	bond dissociation enthalpy (kcal/mol)
O-H	CC(=O)OCC(=O)N(C)C[O] + [H] (hydrogen atom)	107.8
C-O	C[C]=O (acetyl radical) + CN(CO)C(=O)C[O]	99.5
C-H	[CH2]C(=O)OCC(=O)N(C)CO + [H] (hydrogen atom)	98.8
C-C	[CH3] (methyl radical) + CN(CO)C(=O)CO[C]=O	97.2
C-H	[CH2]N(CO)C(=O)COC(C)=O + [H] (hydrogen atom)	95.0
C-H	CC(=O)O[CH]C(=O)N(C)CO + [H] (hydrogen atom)	94.2
C-N	CC(=O)OC[C]=O + C[N]CO	93.4
C-H	CC(=O)OCC(=O)N(C)[CH]O + [H] (hydrogen atom)	93.2
C-O	[CH2]N(C)C(=O)COC(C)=O + [OH] (hydroxyl radical)	92.2
C-N	C[N]C(=O)COC(C)=O + [CH2]O	91.9
C-N	CC(=O)OCC(=O)[N]CO + [CH3] (methyl radical)	91.0
C-C	[CH2]OC(C)=O + CN([C]=O)CO	85.3
C-O	CC([O])=O + [CH2]C(=O)N(C)CO	84.2